# Computed isomers (gas phase, 298.15 K)

## C6H10OSi (±0.18 kcal/mol)

isomer: ΔH relative to the lowest isomer listed (kcal/mol)
C#CC/C=C\[C@@H](O)[SiH3]: 2.3
C#CC/C=C/[C@@H](O)[SiH3]: 0.0

## C12H11NO2 (±0.7 kcal/mol)

C=Cc1ccc2c(OC(C)=O)c[nH]c2c1: 29.4
C=Cc1c[nH]c2cc(OC(C)=O)ccc12: 26.8
COc1ccc2ccc(C(C)=O)nc2c1: 25.7
C=Cc1c[nH]c2cc(C(=O)OC)ccc12: 25.0
C=Cc1ccc2c(C(=O)OC)c[nH]c2c1: 24.2
O=C(O)c1ccc2c(C3CC3)c[nH]c2c1: 22.8
O=C(O)c1c[nH]c2cc(C3CC3)ccc12: 21.3
COc1ccc2ccc(C(C)=O)cc2n1: 18.9
CC(=O)c1ccc2c(C(C)=O)c[nH]c2c1: 13.1
COC(=O)c1ccc2ccc(C)nc2c1: 9.7
CC(=O)Oc1ccc2ccc(C)cc2n1: 7.6
CCc1ccc2ccc(C(=O)O)cc2n1: 0.0

## C10H18O3 (±0.2 kcal/mol)

CCO[C@@H]1CC[C@H](C=O)[C@H](OC)C1: 1.0
CCO[C@@H]1CC[C@@H](C=O)[C@@H](OC)C1: 0.3
CCO[C@@H]1CC[C@H](C=O)[C@@H](OC)C1: 0.1
CCO[C@@H]1CC[C@@H](C=O)[C@H](OC)C1: 0.0

## C6H12FNO (±0.19 kcal/mol)

CO[C@@H]1NCCC[C@H]1F: 0.8
CO[C@@H]1NCCC[C@@H]1F: 0.0

## C12H8N2O3S (±0.8 kcal/mol)

O=S(=O)(c1ccc2cccnc2c1)c1ccon1: 35.0
N#Cc1cc(CO)cc(C(=O)Oc2cncs2)c1: 0.0

## C15H20O2 (±0.3 kcal/mol)

Cc1ccc(/C=C\C(=O)OCC(C)(C)C)cc1: 4.1
Cc1ccc(/C=C/C(=O)OCC(C)(C)C)cc1: 0.0